**Calculated bond dissociation enthalpies (gas phase, 298.15 K, from a machine-learned potential, ±2 kJ/mol)**

**CC=CC=CC=CCOC**

bond: radicals formed | bond dissociation enthalpy (kJ/mol)
- C-C: [CH]=CC + [CH]=CC=CCOC | 496
- C-C: [CH]=CC=CC + [CH]=CCOC | 496
- C-H: CC=CC=CC=[C]COC + hydrogen atom ([H]) | 461
- C-H: C[C]=CC=CC=CCOC + hydrogen atom ([H]) | 455
- C-H: CC=CC=[C]C=CCOC + hydrogen atom ([H]) | 435
- C-H: CC=C[C]=CC=CCOC + hydrogen atom ([H]) | 435
- C-C: methyl radical ([CH3]) + [CH]=CC=CC=CCOC | 429
- C-C: [CH]=CC=CC=CC + [CH2]OC | 411
- C-H: CC=CC=C[C]=CCOC + hydrogen atom ([H]) | 408
- C-H: CC=[C]C=CC=CCOC + hydrogen atom ([H]) | 407
- C-H: [CH2]OCC=CC=CC=CC + hydrogen atom ([H]) | 402
- C-O: CC=CC=CC=CC[O] + methyl radical ([CH3]) | 351
- C-H: [CH2]C=CC=CC=CCOC + hydrogen atom ([H]) | 332
- C-H: CC=CC=CC=C[CH]OC + hydrogen atom ([H]) | 307
- C-O: [CH2]C=CC=CC=CC + methoxy radical (C[O]) | 261

**CCNC(=O)C(N)F**

- N-H: CC[N]C(=O)C(N)F + hydrogen atom ([H]) | 454
- C-F: CCNC(=O)[CH]N + fluorine atom ([F]) | 440
- C-H: [CH2]CNC(=O)C(N)F + hydrogen atom ([H]) | 428
- N-H: CCNC(=O)C([NH])F + hydrogen atom ([H]) | 425
- C-N: CC[NH] + NC(F)[C]=O | 415
- C-N: ethyl radical ([CH2]C) + [NH]C(=O)C(N)F | 409
- C-H: C[CH]NC(=O)C(N)F + hydrogen atom ([H]) | 388
- C-H: CCNC(=O)[C](N)F + hydrogen atom ([H]) | 371
- C-N: CCNC(=O)[CH]F + amino radical ([NH2]) | 370
- C-C: CCN[C]=O + N[CH]F | 360
- C-C: methyl radical ([CH3]) + [CH2]NC(=O)C(N)F | 351